Conformers of CN[C@H]1CC[C@@H]2CCC[C@@H](N(C)[C@H]3CCCS3)[C@H]2C1 (calculated, isolated molecules, atoms numbered as in the SMILES, hydrogens last, ±0.4 kJ/mol)

{"conformer": "1", "shape": "C1-N2-C3-C4 -60°; C9-C10-N11-C12 -81°; C10-N11-C13-C14 151°; N2 on C3 equatorial; C7 on C6 equatorial; C10 on C18 equatorial; C5 on C6 equatorial; N11 on C10 axial; C19 on C18 equatorial", "delta_e_kj_per_mol": 0.00}
{"conformer": "2", "shape": "C1-N2-C3-C4 172°; C9-C10-N11-C12 -126°; C10-N11-C13-C14 157°; N2 on C3 equatorial; C7 on C6 equatorial; C10 on C18 equatorial; C5 on C6 equatorial; N11 on C10 axial; C19 on C18 equatorial", "delta_e_kj_per_mol": 1.90}
{"conformer": "3", "shape": "C1-N2-C3-C4 73°; C9-C10-N11-C12 52°; C10-N11-C13-C14 89°; N2 on C3 equatorial; C7 on C6 equatorial; C10 on C18 equatorial; C5 on C6 equatorial; N11 on C10 axial; C19 on C18 equatorial", "delta_e_kj_per_mol": 4.23}
{"conformer": "4", "shape": "C1-N2-C3-C4 174°; C9-C10-N11-C12 49°; C10-N11-C13-C14 -177°; N2 on C3 equatorial; C7 on C6 equatorial; C10 on C18 equatorial; C5 on C6 equatorial; N11 on C10 axial; C19 on C18 equatorial", "delta_e_kj_per_mol": 6.80}
{"conformer": "5", "shape": "C1-N2-C3-C4 75°; C9-C10-N11-C12 -15°; C10-N11-C13-C14 88°; N2 on C3 equatorial; C7 on C6 equatorial; C10 on C18 equatorial; C5 on C6 equatorial; N11 on C10 axial; C19 on C18 equatorial", "delta_e_kj_per_mol": 8.18}